Bonds broken and formed, computed (isolated molecules, 298.15 K, bond dissociation enthalpies in kJ/mol, from a machine-learned potential, ±2 kJ/mol)

CCc1c[nH]c(C(C)C)n1 + Cl → CCl + CCc1c[nH]c(CC)n1: ΔH 37.5 kJ/mol
  broken: C-C in CCc1c[nH]c(C(C)C)n1 318.0, Cl-H in Cl 431.1
  formed: C-Cl in CCl 349.7, C-H in CCc1c[nH]c(CC)n1 361.9